# Reaction thermochemistry (calculated, isolated molecules, 298.15 K, ±0.6 kcal/mol)

reaction: type | heat of reaction (kcal/mol)
- FCC=Cc1ccccc1 + hydrogen chloride (Cl) → FCC(Cl)Cc1ccccc1: addition of hydrogen chloride to the C=C bond | -13.8
- FCC=Cc1ccccc1 + methane (C) → CC=Cc1ccccc1 + fluoromethane (CF): exchange of groups with methane | 4.4
- FCC=Cc1ccccc1 + bromine (BrBr) → FCC(Br)C(Br)c1ccccc1: addition of bromine to the C=C bond | -25.4
- FCC=Cc1ccccc1 + hydrogen bromide (Br) → FCC(Br)Cc1ccccc1: addition of hydrogen bromide to the C=C bond | -15.8
- CCN=CCBr + hydrogen ([H][H]) → CCNCCBr: hydrogenation of the C=N bond | -20.6
- CCN=CCBr + chlorine (ClCl) → CC(Cl)N=CCBr + hydrogen chloride (Cl): chlorination of a saturated carbon | -32.8
- CCN=CCBr + chlorine (ClCl) → ClCCN=CCBr + hydrogen chloride (Cl): chlorination of a saturated carbon | -28.5
- CCN=CCBr + methane (C) → C=NCC + bromoethane (CCBr): exchange of groups with methane | 6.7
- NCc1cnccc1Cl + nitric acid (O[N+](=O)[O-]) → NCc1cncc([N+](=O)[O-])c1Cl + water (O): nitration of the aromatic ring with nitric acid | -21.5
- NCc1cnccc1Cl + chlorine (ClCl) → NC(Cl)c1cnccc1Cl + hydrogen chloride (Cl): chlorination of a saturated carbon | -31.5
- NCc1cnccc1Cl + chlorine (ClCl) → NCc1cncc(Cl)c1Cl + hydrogen chloride (Cl): chlorination of the aromatic ring | -26.6
- NCc1cnccc1Cl + chlorine (ClCl) → NCc1cnc(Cl)cc1Cl + hydrogen chloride (Cl): chlorination of the aromatic ring | -30.0